Vibrations (computed, isolated molecules, harmonic)

N#CCC(=O)C[C@H](O)C=O, C6H7NO3:

Frequencies (harmonic, cm-1): 33, 57, 102, 122, 133, 197, 281, 307, 355, 396, 438, 464, 515, 599, 627, 718, 798, 852, 863, 963, 973, 1001, 1081, 1118, 1164, 1210, 1239, 1280, 1306, 1357, 1393, 1397, 1446, 1453, 1460, 1765, 1773, 2302, 2980, 3054, 3060, 3065, 3121, 3139, 3734
Zero-point energy: 79.6 kcal/mol
Entropy at 298.15 K (vibrations below 60 cm^-1 counted as 60): 421.0 J/(mol K)
Rotational constants (GHz): 2.312, 0.828, 0.791

COc1ccc(F)cc1C(F)(F)F, C8H6F4O:

Frequencies (harmonic, cm-1): 54, 78, 112, 152, 167, 228, 262, 318, 319, 355, 392, 399, 464, 476, 535, 547, 620, 630, 676, 748, 754, 777, 829, 911, 930, 949, 1062, 1088, 1147, 1182, 1195, 1197, 1214, 1233, 1286, 1302, 1332, 1352, 1471, 1483, 1509, 1516, 1548, 1652, 1674, 3027, 3098, 3167, 3213, 3232, 3233
Zero-point energy: 81.6 kcal/mol
Entropy at 298.15 K (vibrations below 60 cm^-1 counted as 60): 437.9 J/(mol K)
Rotational constants (GHz): 1.007, 0.700, 0.446

NC(=O)CC(=O)N[C@H]1OCCCS1, C7H12N2O3S:

Frequencies (harmonic, cm-1): 18, 34, 56, 60, 82, 167, 212, 242, 282, 331, 356, 384, 397, 434, 436, 485, 518, 530, 558, 603, 629, 692, 708, 740, 831, 864, 874, 900, 938, 967, 990, 1008, 1051, 1075, 1119, 1131, 1166, 1200, 1216, 1234, 1240, 1288, 1312, 1321, 1360, 1379, 1386, 1392, 1416, 1458, 1472, 1479, 1507, 1549, 1621, 1743, 1771, 2996, 3042, 3046, 3061, 3066, 3100, 3117, 3123, 3140, 3544, 3638, 3708
Zero-point energy: 126.9 kcal/mol
Entropy at 298.15 K (vibrations below 60 cm^-1 counted as 60): 482.6 J/(mol K)
Rotational constants (GHz): 1.887, 0.292, 0.278

CC(=O)c1ncc([C@H](C)P(C)C)cn1, C10H15N2OP:

Frequencies (harmonic, cm-1): 23, 40, 44, 55, 117, 144, 149, 189, 195, 207, 223, 227, 238, 263, 292, 324, 362, 408, 436, 480, 518, 598, 604, 646, 675, 690, 729, 730, 808, 827, 838, 877, 904, 954, 965, 977, 991, 996, 1046, 1051, 1068, 1094, 1145, 1198, 1231, 1255, 1289, 1316, 1331, 1332, 1340, 1399, 1412, 1432, 1462, 1466, 1469, 1470, 1476, 1476, 1483, 1504, 1509, 1591, 1624, 1775, 3015, 3023, 3025, 3039, 3058, 3112, 3113, 3114, 3123, 3129, 3130, 3133, 3151, 3171, 3173
Zero-point energy: 148.0 kcal/mol
Entropy at 298.15 K (vibrations below 60 cm^-1 counted as 60): 527.1 J/(mol K)
Rotational constants (GHz): 1.543, 0.282, 0.271

C/C(=C/c1ccc(C)cc1)C(=O)O, C11H12O2:

Frequencies (harmonic, cm-1): 14, 33, 43, 72, 114, 161, 182, 238, 259, 289, 332, 360, 401, 415, 502, 517, 568, 618, 622, 651, 718, 757, 792, 801, 828, 855, 865, 902, 969, 987, 1008, 1030, 1041, 1064, 1072, 1129, 1140, 1204, 1213, 1241, 1256, 1311, 1333, 1348, 1415, 1418, 1427, 1441, 1483, 1496, 1499, 1503, 1553, 1615, 1663, 1696, 1789, 3039, 3041, 3105, 3109, 3128, 3136, 3140, 3168, 3170, 3184, 3187, 3763
Zero-point energy: 127.8 kcal/mol
Entropy at 298.15 K (vibrations below 60 cm^-1 counted as 60): 473.5 J/(mol K)
Rotational constants (GHz): 1.848, 0.435, 0.382

CC[C@H]1C[C@H](C(N)=O)CCO1, C8H15NO2:

Frequencies (harmonic, cm-1): 28, 67, 110, 146, 175, 217, 263, 271, 298, 338, 352, 416, 456, 487, 507, 556, 563, 666, 724, 766, 830, 835, 883, 928, 948, 953, 1021, 1043, 1063, 1084, 1112, 1119, 1134, 1164, 1171, 1224, 1251, 1271, 1296, 1303, 1325, 1341, 1366, 1387, 1390, 1404, 1416, 1424, 1434, 1468, 1479, 1487, 1504, 1516, 1517, 1628, 1762, 2950, 3023, 3032, 3037, 3040, 3042, 3050, 3074, 3089, 3108, 3113, 3114, 3135, 3603, 3739
Zero-point energy: 144.4 kcal/mol
Entropy at 298.15 K (vibrations below 60 cm^-1 counted as 60): 436.3 J/(mol K)
Rotational constants (GHz): 1.747, 0.755, 0.649